Calculated bonds broken and formed (gas phase, 298.15 K, bond dissociation enthalpies in kJ/mol, from a machine-learned potential, ±2 kJ/mol)

N#CCC(=O)OC(=O)CO + hydrogen fluoride, F → O=C(CO)OC(=O)CF + hydrogen cyanide, C#N; broken C-C in N#CCC(=O)OC(=O)CO 462.2, F-H in hydrogen fluoride, F 570.3; formed C-F in O=C(CO)OC(=O)CF 433.9, C-H in hydrogen cyanide, C#N 528.3; ΔH 1032.5 - 962.2 = 70.3 kJ/mol